Bond dissociation enthalpy by substituent (computed, gas phase, 298.15 K, ±1.9 kJ/mol)

{"substituent": "hydroxy", "molecule": "O=CCCCCO", "product": "O=C[CH]CCCO + [H]", "bond_dissociation_enthalpy_kj_per_mol": 366}
{"substituent": "acetamido", "molecule": "CC(=O)NCCCCC=O", "product": "CC(=O)NCCC[CH]C=O + [H]", "bond_dissociation_enthalpy_kj_per_mol": 367}
{"substituent": "hydroxymethyl", "molecule": "O=CCCCCCO", "product": "O=C[CH]CCCCO + [H]", "bond_dissociation_enthalpy_kj_per_mol": 371}
{"substituent": "benzyl", "molecule": "O=CCCCCCc1ccccc1", "product": "O=C[CH]CCCCc1ccccc1 + [H]", "bond_dissociation_enthalpy_kj_per_mol": 377}
{"substituent": "phenyl", "molecule": "O=CCCCCc1ccccc1", "product": "O=C[CH]CCCc1ccccc1 + [H]", "bond_dissociation_enthalpy_kj_per_mol": 378}
{"substituent": "ethyl", "molecule": "CCCCCCC=O", "product": "CCCCC[CH]C=O + [H]", "bond_dissociation_enthalpy_kj_per_mol": 379}
{"substituent": "methoxy", "molecule": "COCCCCC=O", "product": "COCCC[CH]C=O + [H]", "bond_dissociation_enthalpy_kj_per_mol": 379}
{"substituent": "methylsulfonyl", "molecule": "CS(=O)(=O)CCCCC=O", "product": "CS(=O)(=O)CCC[CH]C=O + [H]", "bond_dissociation_enthalpy_kj_per_mol": 380}
{"substituent": "ethynyl", "molecule": "C#CCCCCC=O", "product": "C#CCCC[CH]C=O + [H]", "bond_dissociation_enthalpy_kj_per_mol": 380}
{"substituent": "acetoxy", "molecule": "CC(=O)OCCCCC=O", "product": "CC(=O)OCCC[CH]C=O + [H]", "bond_dissociation_enthalpy_kj_per_mol": 380}
{"substituent": "bromo", "molecule": "O=CCCCCBr", "product": "O=C[CH]CCCBr + [H]", "bond_dissociation_enthalpy_kj_per_mol": 381}
{"substituent": "peroxycarboxy", "molecule": "O=CCCCCC(=O)OO", "product": "O=C[CH]CCCC(=O)OO + [H]", "bond_dissociation_enthalpy_kj_per_mol": 382}

{"substituent": "acetyl", "molecule": "CC(=O)C1CCCCC1", "product": "CC(=O)C1C[CH]CCC1 + [H]", "bond_dissociation_enthalpy_kj_per_mol": 413}
{"substituent": "ethyl", "molecule": "CCC1CCCCC1", "product": "CCC1C[CH]CCC1 + [H]", "bond_dissociation_enthalpy_kj_per_mol": 414}
{"substituent": "methoxy", "molecule": "COC1CCCCC1", "product": "COC1C[CH]CCC1 + [H]", "bond_dissociation_enthalpy_kj_per_mol": 414}
{"substituent": "vinyl", "molecule": "C=CC1CCCCC1", "product": "C=CC1C[CH]CCC1 + [H]", "bond_dissociation_enthalpy_kj_per_mol": 414}
{"substituent": "methyl", "molecule": "CC1CCCCC1", "product": "CC1C[CH]CCC1 + [H]", "bond_dissociation_enthalpy_kj_per_mol": 414}
{"substituent": "H", "molecule": "C1CCCCC1", "product": "[CH]1CCCCC1 + [H]", "bond_dissociation_enthalpy_kj_per_mol": 414}
{"substituent": "methylthio", "molecule": "CSC1CCCCC1", "product": "CSC1C[CH]CCC1 + [H]", "bond_dissociation_enthalpy_kj_per_mol": 414}
{"substituent": "methoxycarbonyl", "molecule": "COC(=O)C1CCCCC1", "product": "COC(=O)C1C[CH]CCC1 + [H]", "bond_dissociation_enthalpy_kj_per_mol": 414}
{"substituent": "chloro", "molecule": "ClC1CCCCC1", "product": "ClC1C[CH]CCC1 + [H]", "bond_dissociation_enthalpy_kj_per_mol": 414}
{"substituent": "bromo", "molecule": "BrC1CCCCC1", "product": "BrC1C[CH]CCC1 + [H]", "bond_dissociation_enthalpy_kj_per_mol": 415}
{"substituent": "cyano", "molecule": "N#CC1CCCCC1", "product": "N#CC1C[CH]CCC1 + [H]", "bond_dissociation_enthalpy_kj_per_mol": 415}
{"substituent": "trifluoromethyl", "molecule": "FC(F)(F)C1CCCCC1", "product": "FC(F)(F)C1C[CH]CCC1 + [H]", "bond_dissociation_enthalpy_kj_per_mol": 415}

{"substituent": "bromo", "molecule": "CC(CBr)CCc1ccccc1", "product": "C[CH]CBr + [CH2]Cc1ccccc1", "bond_dissociation_enthalpy_kj_per_mol": 358}
{"substituent": "tert-butyl", "molecule": "CC(CCc1ccccc1)CC(C)(C)C", "product": "C[CH]CC(C)(C)C + [CH2]Cc1ccccc1", "bond_dissociation_enthalpy_kj_per_mol": 360}
{"substituent": "trifluoromethyl", "molecule": "CC(CCc1ccccc1)CC(F)(F)F", "product": "C[CH]CC(F)(F)F + [CH2]Cc1ccccc1", "bond_dissociation_enthalpy_kj_per_mol": 366}
{"substituent": "ethyl", "molecule": "CCCC(C)CCc1ccccc1", "product": "C[CH]CCC + [CH2]Cc1ccccc1", "bond_dissociation_enthalpy_kj_per_mol": 367}
{"substituent": "isopropyl", "molecule": "CC(C)CC(C)CCc1ccccc1", "product": "C[CH]CC(C)C + [CH2]Cc1ccccc1", "bond_dissociation_enthalpy_kj_per_mol": 367}
{"substituent": "hydroxymethyl", "molecule": "CC(CCO)CCc1ccccc1", "product": "C[CH]CCO + [CH2]Cc1ccccc1", "bond_dissociation_enthalpy_kj_per_mol": 368}
{"substituent": "carboxy", "molecule": "CC(CCc1ccccc1)CC(=O)O", "product": "C[CH]CC(=O)O + [CH2]Cc1ccccc1", "bond_dissociation_enthalpy_kj_per_mol": 370}
{"substituent": "benzyl", "molecule": "CC(CCc1ccccc1)CCc1ccccc1", "product": "C[CH]CCc1ccccc1 + [CH2]Cc1ccccc1", "bond_dissociation_enthalpy_kj_per_mol": 371}
{"substituent": "methoxycarbonyl", "molecule": "COC(=O)CC(C)CCc1ccccc1", "product": "C[CH]CC(=O)OC + [CH2]Cc1ccccc1", "bond_dissociation_enthalpy_kj_per_mol": 371}
{"substituent": "methoxy", "molecule": "COCC(C)CCc1ccccc1", "product": "C[CH]COC + [CH2]Cc1ccccc1", "bond_dissociation_enthalpy_kj_per_mol": 374}
{"substituent": "ethynyl", "molecule": "C#CCC(C)CCc1ccccc1", "product": "C#CC[CH]C + [CH2]Cc1ccccc1", "bond_dissociation_enthalpy_kj_per_mol": 376}
{"substituent": "cyano", "molecule": "CC(CC#N)CCc1ccccc1", "product": "C[CH]CC#N + [CH2]Cc1ccccc1", "bond_dissociation_enthalpy_kj_per_mol": 379}